**Conformers, computed (gas phase, atoms numbered as in the SMILES, hydrogens last, ±0.4 kJ/mol)**

**COc1ccc(/C=C/C=C/C(C)C)cc1**

conformer	shape	energy above the lowest (kJ/mol)
1	C1-O2-C3-C4 -179°; C5-C6-C7-C8 1°; C7-C8-C9-C10 -179°; C9-C10-C11-C12 -120°	0.00
2	C1-O2-C3-C4 -1°; C5-C6-C7-C8 6°; C7-C8-C9-C10 -179°; C9-C10-C11-C12 -117°	0.90
3	C1-O2-C3-C4 -1°; C5-C6-C7-C8 177°; C7-C8-C9-C10 -180°; C9-C10-C11-C12 2°	1.22
4	C1-O2-C3-C4 -1°; C5-C6-C7-C8 -5°; C7-C8-C9-C10 -180°; C9-C10-C11-C12 2°	2.08

**COc1ccc(/C=C/C=C\C(C)C)cc1**

conformer	shape	energy above the lowest (kJ/mol)
1	C1-O2-C3-C4 -1°; C5-C6-C7-C8 177°; C7-C8-C9-C10 180°; C9-C10-C11-C12 120°	0.00
2	C1-O2-C3-C4 179°; C5-C6-C7-C8 -9°; C7-C8-C9-C10 178°; C9-C10-C11-C12 -111°	0.21
3	C1-O2-C3-C4 180°; C5-C6-C7-C8 178°; C7-C8-C9-C10 180°; C9-C10-C11-C12 -116°	0.86
4	C1-O2-C3-C4 -179°; C5-C6-C7-C8 174°; C7-C8-C9-C10 179°; C9-C10-C11-C12 -63°	12.74

**COc1ccc(/C=C\C=C/C(C)C)cc1**

conformer	shape	energy above the lowest (kJ/mol)
1	C1-O2-C3-C4 179°; C5-C6-C7-C8 35°; C7-C8-C9-C10 -170°; C9-C10-C11-C12 116°	0.00
2	C1-O2-C3-C4 -1°; C5-C6-C7-C8 -38°; C7-C8-C9-C10 172°; C9-C10-C11-C12 107°	0.01
3	C1-O2-C3-C4 179°; C5-C6-C7-C8 38°; C7-C8-C9-C10 -171°; C9-C10-C11-C12 129°	0.13
4	C1-O2-C3-C4 180°; C5-C6-C7-C8 -45°; C7-C8-C9-C10 -58°; C9-C10-C11-C12 122°	8.62

**COc1ccc(/C=C\C=C\C(C)C)cc1**

conformer	shape	energy above the lowest (kJ/mol)
1	C1-O2-C3-C4 1°; C5-C6-C7-C8 -142°; C7-C8-C9-C10 -176°; C9-C10-C11-C12 -119°	0.00
2	C1-O2-C3-C4 -180°; C5-C6-C7-C8 142°; C7-C8-C9-C10 177°; C9-C10-C11-C12 -116°	0.00
3	C1-O2-C3-C4 0°; C5-C6-C7-C8 -143°; C7-C8-C9-C10 -176°; C9-C10-C11-C12 -125°	0.71
4	C1-O2-C3-C4 -180°; C5-C6-C7-C8 -40°; C7-C8-C9-C10 176°; C9-C10-C11-C12 2°	0.72

**COc1ccc(/C=C/C=C/C2CCC2)cc1**

conformer	shape	energy above the lowest (kJ/mol)
1	C1-O2-C3-C4 180°; C5-C6-C7-C8 0°; C7-C8-C9-C10 -180°; C9-C10-C11-C12 128°	0.00
2	C1-O2-C3-C4 180°; C5-C6-C7-C8 171°; C7-C8-C9-C10 179°; C9-C10-C11-C12 -129°	0.92
3	C1-O2-C3-C4 0°; C5-C6-C7-C8 -179°; C7-C8-C9-C10 180°; C9-C10-C11-C12 -116°	2.00
4	C1-O2-C3-C4 1°; C5-C6-C7-C8 -172°; C7-C8-C9-C10 -179°; C9-C10-C11-C12 12°	2.18
5	C1-O2-C3-C4 -179°; C5-C6-C7-C8 -175°; C7-C8-C9-C10 -180°; C9-C10-C11-C12 -117°	2.85

**COc1ccc(/C=C/C=C/[C@H]2CO2)cc1**

conformer	shape	energy above the lowest (kJ/mol)
1	C1-O2-C3-C4 -180°; C5-C6-C7-C8 -1°; C7-C8-C9-C10 180°; C9-C10-C11-C12 -69°	0.00
2	C1-O2-C3-C4 0°; C5-C6-C7-C8 -171°; C7-C8-C9-C10 -178°; C9-C10-C11-C12 -65°	0.28
3	C1-O2-C3-C4 180°; C5-C6-C7-C8 -175°; C7-C8-C9-C10 -180°; C9-C10-C11-C12 -68°	0.97